**Calculated bond lengths and angles (isolated molecules, atoms numbered as in the SMILES, hydrogens last)**

**CC(=O)c1cc(C(=O)NC2([Si](C)(C)C)CNC2)c[nH]1**

bond: length (Å)
C1-C2: 1.504
C2=O3: 1.220
C2-C4: 1.460
C4:C5: 1.382
C5:C6: 1.418
C6-C7: 1.477
C7=O8: 1.224
C7-N9: 1.356
N9-C10: 1.456
C10-Si11: 1.901
Si11-C12: 1.862
Si11-C13: 1.864
Si11-C14: 1.873
C10-C15: 1.549
C15-N16: 1.476
N16-C17: 1.483
C6:C18: 1.385
C18:N19: 1.350
N19:C4: 1.371
C17-C10: 1.546

angle: value (degrees)
C1-C2-O3: 122.3
C1-C2-C4: 117.8
O3-C2-C4: 119.8
C2-C4-C5: 133.2
C2-C4-N19: 119.2
C5-C4-N19: 107.5
C4-C5-C6: 107.2
C5-C6-C7: 131.1
C5-C6-C18: 106.9
C7-C6-C18: 122.0
C6-C7-O8: 121.6
C6-C7-N9: 116.0
O8-C7-N9: 122.3
C7-N9-C10: 122.5

**CC(=O)c1cc(C(=O)N[C@H]2CCCC[C@@H]2[Si](C)(C)C)ncn1**

bond: length (Å)
C1-C2: 1.499
C2=O3: 1.211
C2-C4: 1.510
C4:C5: 1.389
C5:C6: 1.386
C6-C7: 1.509
C7=O8: 1.222
C7-N9: 1.343
N9-C10: 1.452
C10-C11: 1.527
C11-C12: 1.523
C12-C13: 1.523
C13-C14: 1.526
C14-C15: 1.537
C15-Si16: 1.899
Si16-C17: 1.872
Si16-C18: 1.872
Si16-C19: 1.868
C6:N20: 1.337
N20:C21: 1.331
C21:N22: 1.331
N22:C4: 1.337
C15-C10: 1.534

angle: value (degrees)
C1-C2-O3: 123.3
C1-C2-C4: 117.5
O3-C2-C4: 119.2
C2-C4-C5: 120.1
C2-C4-N22: 117.5
C5-C4-N22: 122.4
C4-C5-C6: 116.3
C5-C6-C7: 119.6
C5-C6-N20: 122.3
C7-C6-N20: 118.1
C6-C7-O8: 120.5
C6-C7-N9: 113.9
O8-C7-N9: 125.6
C7-N9-C10: 123.2

**CC(=O)c1cc(/C(C#Cc2ccccc2)=C/Br)cnn1**

bond: length (Å)
C1-C2: 1.499
C2=O3: 1.213
C2-C4: 1.505
C4:C5: 1.395
C5:C6: 1.379
C6-C7: 1.480
C7-C8: 1.421
C8#C9: 1.211
C9-C10: 1.426
C10:C11: 1.400
C11:C12: 1.388
C12:C13: 1.392
C13:C14: 1.392
C14:C15: 1.388
C7=C16: 1.346
C16-Br17: 1.864
C6:C18: 1.404
C18:N19: 1.327
N19:N20: 1.334
N20:C4: 1.330
C15:C10: 1.400

angle: value (degrees)
C1-C2-O3: 123.1
C1-C2-C4: 117.8
O3-C2-C4: 119.1
C2-C4-C5: 119.5
C2-C4-N20: 116.7
C5-C4-N20: 123.9
C4-C5-C6: 117.5
C5-C6-C7: 121.5
C5-C6-C18: 115.6
C7-C6-C18: 122.9
C6-C7-C8: 116.9
C6-C7-C16: 120.7
C8-C7-C16: 122.4
C7-C8-C9: 176.6

**CC(=O)c1cc(/C(C#Cc2ccccc2)=C\Br)cnn1**

bond: length (Å)
C1-C2: 1.499
C2=O3: 1.213
C2-C4: 1.505
C4:C5: 1.396
C5:C6: 1.378
C6-C7: 1.480
C7-C8: 1.427
C8#C9: 1.212
C9-C10: 1.428
C10:C11: 1.400
C11:C12: 1.388
C12:C13: 1.392
C13:C14: 1.392
C14:C15: 1.388
C7=C16: 1.346
C16-Br17: 1.870
C6:C18: 1.403
C18:N19: 1.327
N19:N20: 1.333
N20:C4: 1.330
C15:C10: 1.400

angle: value (degrees)
C1-C2-O3: 123.1
C1-C2-C4: 117.8
O3-C2-C4: 119.1
C2-C4-C5: 119.5
C2-C4-N20: 116.6
C5-C4-N20: 123.9
C4-C5-C6: 117.0
C5-C6-C7: 124.2
C5-C6-C18: 116.1
C7-C6-C18: 119.7
C6-C7-C8: 116.6
C6-C7-C16: 125.6
C8-C7-C16: 117.8
C7-C8-C9: 178.0

**CC(=O)c1cc(C(C)(C)C)c(NCCl)nn1**

bond: length (Å)
C1-C2: 1.500
C2=O3: 1.215
C2-C4: 1.497
C4:C5: 1.400
C5:C6: 1.374
C6-C7: 1.527
C7-C8: 1.530
C7-C9: 1.537
C7-C10: 1.536
C6:C11: 1.426
C11-N12: 1.384
N12-C13: 1.417
C13-Cl14: 1.817
C11:N15: 1.333
N15:N16: 1.326
N16:C4: 1.323

angle: value (degrees)
C1-C2-O3: 122.7
C1-C2-C4: 117.8
O3-C2-C4: 119.5
C2-C4-C5: 120.0
C2-C4-N16: 117.1
C5-C4-N16: 122.9
C4-C5-C6: 119.9
C5-C6-C7: 122.0
C5-C6-C11: 113.7
C7-C6-C11: 124.3
C6-C7-C8: 110.7
C6-C7-C9: 110.5
C6-C7-C10: 110.8
C8-C7-C9: 106.5

**CC(=O)c1cc(C(C)(C)C)cc(NC(C)(C)C)c1OC(F)(F)F**

bond: length (Å)
C1-C2: 1.509
C2=O3: 1.213
C2-C4: 1.503
C4:C5: 1.398
C5:C6: 1.388
C6-C7: 1.526
C7-C8: 1.533
C7-C9: 1.526
C7-C10: 1.533
C6:C11: 1.397
C11:C12: 1.398
C12-N13: 1.375
N13-C14: 1.465
C14-C15: 1.526
C14-C16: 1.529
C14-C17: 1.530
C12:C18: 1.408
C18-O19: 1.408
O19-C20: 1.352
C20-F21: 1.332
C20-F22: 1.330
C20-F23: 1.322
C18:C4: 1.385

angle: value (degrees)
C1-C2-O3: 120.7
C1-C2-C4: 119.7
O3-C2-C4: 119.4
C2-C4-C5: 116.5
C2-C4-C18: 124.6
C5-C4-C18: 118.9
C4-C5-C6: 120.7
C5-C6-C7: 122.5
C5-C6-C11: 118.9
C7-C6-C11: 118.7
C6-C7-C8: 109.3
C6-C7-C9: 112.0
C6-C7-C10: 109.5
C8-C7-C9: 108.3